## Isomers, calculated (isolated molecules, 298.15 K)

### C16H26N2O2 (±1.3 kJ/mol)

isomer: enthalpy above the lowest of these (kJ/mol)
- CC(=O)C[C@@H]1OC[C@@H](/C=N\[C@@H]2CCCCN2)[C@@H]2C[C@]12C: 0.0
- CC(=O)C[C@@H]1OC[C@@H](/C=N\[C@@H]2CCCCN2)[C@H]2C[C@@]12C: 14.4
- CC(=O)C[C@@H]1OC[C@@H](/C=N/[C@@H]2CCCCN2)[C@H]2C[C@]12C: 135.4

### C10H8ClNO3 (±1 kJ/mol)

- O=C[C@@H](/C=C\Cl)c1ccc([N+](=O)[O-])cc1: 0.0
- O=C[C@@H](/C=C/Cl)c1ccc([N+](=O)[O-])cc1: 6.3

### C13H12F2N2O2 (±1.2 kJ/mol)

- N#C[C@@H]1C[C@@](C(=O)Oc2ccccc2)(C(F)F)CN1: 0.0
- N#C[C@@H]1C[C@](C(=O)Oc2ccccc2)(C(F)F)CN1: 3.6

### C12H11NO (±3 kJ/mol)

- OCc1ncccc1-c1ccccc1: 0.0
- COc1ccc(-c2ccncc2)cc1: 35.3
- N#CCC(=O)/C=C/Cc1ccccc1: 73.1
- C=CCC(=O)Cc1ccc(C#N)cc1: 74.1
- c1coc([C@@H]2C[C@H]2c2ccncc2)c1: 144.7
- C=COC/C=C/c1ccc(C#N)cc1: 153.9
- COc1ccc(C#CCCC#N)cc1: 202.6
- C#Cc1cc2ccc(N(C)C)cc2o1: 225.1

### C16H21NO3 (±4 kJ/mol)

- O=C(O[C@@H]1CCO[C@H]2CCCC[C@@H]2C1)c1cccnc1: 0.0
- CC(C)(C)c1cc(CCO)nc(OCc2ccco2)c1: 74.2

### C8H19N4OPSi (±1 kJ/mol)

- CC[Si@@](C)([C@@H](C)O)n1nnc(P(C)C)n1: 0.0
- CC[Si@@](C)([C@H](C)O)n1nnc(P(C)C)n1: 1.1

### C9H9ClFNO2 (±3 kJ/mol)

- O=[N+]([O-])c1ccc(CC[C@@H](F)Cl)cc1: 0.0
- O=[N+]([O-])c1ccc(C[C@@H](F)CCl)cc1: 0.2
- O=[N+]([O-])c1ccc(C[C@@H](Cl)CF)cc1: 6.8
- O=[N+]([O-])[C@@H](Cl)CCc1ccc(F)cc1: 17.0

### C8H16N2O4 (±1 kJ/mol)

- CO[C@@H]1N[C@H](NC(C)=O)C[C@@]1(O)OC: 0.0
- CO[C@@H]1N[C@@H](NC(C)=O)C[C@@]1(O)OC: 1.8
- CO[C@@H]1N[C@@H](NC(C)=O)C[C@]1(O)OC: 14.8
- CO[C@@H]1N[C@H](NC(C)=O)C[C@]1(O)OC: 19.8